**Calculated bond dissociation enthalpies (gas phase, 298.15 K, from a machine-learned potential, ±0.5 kcal/mol)**

**CCc1ccccc1C(N)=O**

bond	radicals formed	bond dissociation enthalpy (kcal/mol)
C-H	CCc1cc[c]cc1C(N)=O + [H] (hydrogen atom)	113.1
C-H	CCc1c[c]ccc1C(N)=O + [H] (hydrogen atom)	112.6
C-H	CCc1[c]cccc1C(N)=O + [H] (hydrogen atom)	112.6
C-H	CCc1ccc[c]c1C(N)=O + [H] (hydrogen atom)	111.2
N-H	CCc1ccccc1C([NH])=O + [H] (hydrogen atom)	110.8
C-H	[CH2]Cc1ccccc1C(N)=O + [H] (hydrogen atom)	102.0
C-C	CCc1[c]cccc1 + N[C]=O	99.3
C-C	[CH2]C (ethyl radical) + NC(=O)c1[c]cccc1	99.3
C-N	CCc1ccccc1[C]=O + [NH2] (amino radical)	96.8
C-H	C[CH]c1ccccc1C(N)=O + [H] (hydrogen atom)	88.3
C-C	[CH3] (methyl radical) + [CH2]c1ccccc1C(N)=O	78.2

**CCc1ccccc1CO**

bond	radicals formed	bond dissociation enthalpy (kcal/mol)
C-H	CCc1cc[c]cc1CO + [H] (hydrogen atom)	112.9
C-H	CCc1c[c]ccc1CO + [H] (hydrogen atom)	112.6
C-H	CCc1[c]cccc1CO + [H] (hydrogen atom)	112.4
C-H	CCc1ccc[c]c1CO + [H] (hydrogen atom)	112.3
O-H	CCc1ccccc1C[O] + [H] (hydrogen atom)	105.4
C-C	[CH2]C (ethyl radical) + OCc1[c]cccc1	101.8
C-H	[CH2]Cc1ccccc1CO + [H] (hydrogen atom)	101.2
C-C	CCc1[c]cccc1 + [CH2]O	98.6
C-H	C[CH]c1ccccc1CO + [H] (hydrogen atom)	87.4
C-H	CCc1ccccc1[CH]O + [H] (hydrogen atom)	84.0
C-O	[CH2]c1ccccc1CC + [OH] (hydroxyl radical)	81.4
C-C	[CH3] (methyl radical) + [CH2]c1ccccc1CO	77.3

**CCc1ccccc1F**

bond	radicals formed	bond dissociation enthalpy (kcal/mol)
C-F	CCc1[c]cccc1 + [F] (fluorine atom)	126.8
C-H	CCc1ccc[c]c1F + [H] (hydrogen atom)	115.0
C-H	CCc1c[c]ccc1F + [H] (hydrogen atom)	113.4
C-H	CCc1cc[c]cc1F + [H] (hydrogen atom)	113.2
C-H	CCc1[c]cccc1F + [H] (hydrogen atom)	112.8
C-C	[CH2]C (ethyl radical) + Fc1[c]cccc1	105.0
C-H	[CH2]Cc1ccccc1F + [H] (hydrogen atom)	102.2
C-H	C[CH]c1ccccc1F + [H] (hydrogen atom)	87.8
C-C	[CH3] (methyl radical) + [CH2]c1ccccc1F	77.9

**CCc1ccccc1OC**

bond	radicals formed	bond dissociation enthalpy (kcal/mol)
C-H	CCc1c[c]ccc1OC + [H] (hydrogen atom)	113.4
C-H	CCc1cc[c]cc1OC + [H] (hydrogen atom)	112.6
C-H	CCc1[c]cccc1OC + [H] (hydrogen atom)	112.4
C-H	CCc1ccc[c]c1OC + [H] (hydrogen atom)	112.2
C-C	[CH2]C (ethyl radical) + COc1[c]cccc1	102.2
C-H	[CH2]Cc1ccccc1OC + [H] (hydrogen atom)	102.0
C-O	CCc1[c]cccc1 + C[O] (methoxy radical)	101.8
C-H	[CH2]Oc1ccccc1CC + [H] (hydrogen atom)	97.4
C-H	C[CH]c1ccccc1OC + [H] (hydrogen atom)	87.4
C-C	[CH3] (methyl radical) + [CH2]c1ccccc1OC	77.2
C-O	CCc1ccccc1[O] + [CH3] (methyl radical)	63.1

**CCc1ccccc1S**

bond	radicals formed	bond dissociation enthalpy (kcal/mol)
C-H	CCc1c[c]ccc1S + [H] (hydrogen atom)	113.1
C-H	CCc1cc[c]cc1S + [H] (hydrogen atom)	112.8
C-H	CCc1ccc[c]c1S + [H] (hydrogen atom)	112.4
C-H	CCc1[c]cccc1S + [H] (hydrogen atom)	112.3
C-C	[CH2]C (ethyl radical) + Sc1[c]cccc1	102.8
C-H	[CH2]Cc1ccccc1S + [H] (hydrogen atom)	101.6
C-S	CCc1[c]cccc1 + [SH] (sulfanyl radical)	88.0
C-H	C[CH]c1ccccc1S + [H] (hydrogen atom)	87.6
S-H	CCc1ccccc1[S] + [H] (hydrogen atom)	80.2
C-C	[CH3] (methyl radical) + [CH2]c1ccccc1S	77.5

**CN(C)c1ccccc1C(=O)O**

bond	radicals formed	bond dissociation enthalpy (kcal/mol)
C-H	CN(C)c1ccc[c]c1C(=O)O + [H] (hydrogen atom)	115.1
C-H	CN(C)c1cc[c]cc1C(=O)O + [H] (hydrogen atom)	113.3
C-H	CN(C)c1c[c]ccc1C(=O)O + [H] (hydrogen atom)	112.7
C-H	CN(C)c1[c]cccc1C(=O)O + [H] (hydrogen atom)	112.5
C-O	CN(C)c1ccccc1[C]=O + [OH] (hydroxyl radical)	110.3
C-C	CN(C)c1[c]cccc1 + O=[C]O	104.9
O-H	CN(C)c1ccccc1C([O])=O + [H] (hydrogen atom)	104.6
C-H	[CH2]N(C)c1ccccc1C(=O)O + [H] (hydrogen atom)	95.9
C-N	C[N]C + O=C(O)c1[c]cccc1	95.0
C-N	[CH3] (methyl radical) + C[N]c1ccccc1C(=O)O	67.3